Effects of one substituent (computed, isolated molecules, 298.15 K, machine-learned potential, ±0.6 kcal/mol):

Bond dissociation enthalpy:

substituent	molecule	product	bond dissociation enthalpy (kcal/mol)
phenyl	CC(C)(C)CNC(=O)NCc1ccccc1	CC(C)(C)C[N]C(=O)NCc1ccccc1 + [H]	102.7
ethynyl	C#CCNC(=O)NCC(C)(C)C	C#CCNC(=O)[N]CC(C)(C)C + [H]	101.5
vinyl	C=CCNC(=O)NCC(C)(C)C	C=CCNC(=O)[N]CC(C)(C)C + [H]	101.5
chloro	CC(C)(C)CNC(=O)NCCl	CC(C)(C)C[N]C(=O)NCCl + [H]	103.4
methoxy	COCNC(=O)NCC(C)(C)C	COCNC(=O)[N]CC(C)(C)C + [H]	103.4
dimethylamino	CN(C)CNC(=O)NCC(C)(C)C	CN(C)CNC(=O)[N]CC(C)(C)C + [H]	104.3
amino	CC(C)(C)CNC(=O)NCN	CC(C)(C)C[N]C(=O)NCN + [H]	101.5
isopropyl	CC(C)CNC(=O)NCC(C)(C)C	CC(C)CNC(=O)[N]CC(C)(C)C + [H]	100.7
ethyl	CCCNC(=O)NCC(C)(C)C	CCCNC(=O)[N]CC(C)(C)C + [H]	100.9
trifluoromethyl	CC(C)(C)CNC(=O)NCC(F)(F)F	CC(C)(C)C[N]C(=O)NCC(F)(F)F + [H]	102.8
methyl	CCNC(=O)NCC(C)(C)C	CCNC(=O)[N]CC(C)(C)C + [H]	101.0
aminomethyl	CC(C)(C)CNC(=O)NCCN	CC(C)(C)C[N]C(=O)NCCN + [H]	102.0
carbamoyl	CC(C)(C)CNC(=O)NCC(N)=O	CC(C)(C)C[N]C(=O)NCC(N)=O + [H]	102.5
cyclopropyl	CC(C)(C)CNC(=O)NCC1CC1	CC(C)(C)C[N]C(=O)NCC1CC1 + [H]	101.3
mercapto	CC(C)(C)CNC(=O)NCS	CC(C)(C)C[N]C(=O)NCS + [H]	102.8
benzyl	CC(C)(C)CNC(=O)NCCc1ccccc1	CC(C)(C)C[N]C(=O)NCCc1ccccc1 + [H]	102.1
formyl	CC(C)(C)CNC(=O)NCC=O	CC(C)(C)C[N]C(=O)NCC=O + [H]	102.3
methylsulfonyl	CC(C)(C)CNC(=O)NCS(C)(=O)=O	CC(C)(C)C[N]C(=O)NCS(C)(=O)=O + [H]	103.8
H	CNC(=O)NCC(C)(C)C	CNC(=O)[N]CC(C)(C)C + [H]	100.8
fluoro	CC(C)(C)CNC(=O)NCF	CC(C)(C)C[N]C(=O)NCF + [H]	103.3
acetoxy	CC(=O)OCNC(=O)NCC(C)(C)C	CC(=O)OCNC(=O)[N]CC(C)(C)C + [H]	103.8
carboxy	CC(C)(C)CNC(=O)NCC(=O)O	CC(C)(C)C[N]C(=O)NCC(=O)O + [H]	102.0
methoxycarbonyl	COC(=O)CNC(=O)NCC(C)(C)C	COC(=O)CNC(=O)[N]CC(C)(C)C + [H]	102.0
methylthio	CSCNC(=O)NCC(C)(C)C	CSCNC(=O)[N]CC(C)(C)C + [H]	102.2
acetyl	CC(=O)CNC(=O)NCC(C)(C)C	CC(=O)CNC(=O)[N]CC(C)(C)C + [H]	102.0
nitro	CC(C)(C)CNC(=O)NC[N+](=O)[O-]	CC(C)(C)C[N]C(=O)NC[N+](=O)[O-] + [H]	104.2
hydroxymethyl	CC(C)(C)CNC(=O)NCCO	CC(C)(C)C[N]C(=O)NCCO + [H]	101.5
hydroxy	CC(C)(C)CNC(=O)NCO	CC(C)(C)C[N]C(=O)NCO + [H]	103.3
bromo	CC(C)(C)CNC(=O)NCBr	CC(C)(C)C[N]C(=O)NCBr + [H]	103.5
cyano	CC(C)(C)CNC(=O)NCC#N	CC(C)(C)C[N]C(=O)NCC#N + [H]	103.3
tert-butyl	CC(C)(C)CNC(=O)NCC(C)(C)C	CC(C)(C)C[N]C(=O)NCC(C)(C)C + [H]	100.8
acetamido	CC(=O)NCNC(=O)NCC(C)(C)C	CC(=O)NCNC(=O)[N]CC(C)(C)C + [H]	103.3

Deprotonation enthalpy:

substituent	molecule	product	deprotonation enthalpy (kcal/mol)
methoxycarbonyl	C=CN(C)CC(=O)OC	C=CN(C)[CH-]C(=O)OC	363.3
methylsulfonyl	C=CN(C)CS(C)(=O)=O	C=CN(C)[CH-]S(C)(=O)=O	362.1
cyano	C=CN(C)CC#N	C=CN(C)[CH-]C#N	366.1
formyl	C=CN(C)CC=O	C=CN(C)[CH-]C=O	354.6
acetyl	C=CN(C)CC(C)=O	C=CN(C)[CH-]C(C)=O	360.5
nitro	C=CN(C)C[N+](=O)[O-]	C=CN(C)[CH-][N+](=O)[O-]	352.1
carboxy	C=CN(C)CC(=O)O	C=CN(C)[CH-]C(=O)O	360.4
methylsulfinyl	C=CN(C)CS(C)=O	C=CN(C)[CH-]S(C)=O	367.9
carbamoyl	C=CN(C)CC(N)=O	C=CN(C)[CH-]C(N)=O	368.1

Proton affinity:

substituent	molecule	product	proton affinity (kcal/mol)
ethyl	CCc1nccc(Cc2ccccc2)n1	CCc1nc(Cc2ccccc2)cc[nH+]1	225.7
hydroxymethyl	OCc1nccc(Cc2ccccc2)n1	OCc1nc(Cc2ccccc2)cc[nH+]1	226.4
methylthio	CSc1nccc(Cc2ccccc2)n1	CSc1nc(Cc2ccccc2)cc[nH+]1	224.2
cyclopropyl	c1ccc(Cc2ccnc(C3CC3)n2)cc1	c1ccc(Cc2cc[nH+]c(C3CC3)n2)cc1	227.3
acetoxy	CC(=O)Oc1nccc(Cc2ccccc2)n1	CC(=O)Oc1nc(Cc2ccccc2)cc[nH+]1	224.1
methoxycarbonyl	COC(=O)c1nccc(Cc2ccccc2)n1	COC(=O)c1nc(Cc2ccccc2)cc[nH+]1	225.4
acetamido	CC(=O)Nc1nccc(Cc2ccccc2)n1	CC(=O)Nc1nc(Cc2ccccc2)cc[nH+]1	232.2
isopropyl	CC(C)c1nccc(Cc2ccccc2)n1	CC(C)c1nc(Cc2ccccc2)cc[nH+]1	226.7
carboxy	O=C(O)c1nccc(Cc2ccccc2)n1	O=C(O)c1nc(Cc2ccccc2)cc[nH+]1	218.2
trifluoromethyl	FC(F)(F)c1nccc(Cc2ccccc2)n1	FC(F)(F)c1nc(Cc2ccccc2)cc[nH+]1	211.3
methoxy	COc1nccc(Cc2ccccc2)n1	COc1nc(Cc2ccccc2)cc[nH+]1	225.9
mercapto	Sc1nccc(Cc2ccccc2)n1	Sc1nc(Cc2ccccc2)cc[nH+]1	219.7
ethynyl	C#Cc1nccc(Cc2ccccc2)n1	C#Cc1nc(Cc2ccccc2)cc[nH+]1	221.1
aminomethyl	NCc1nccc(Cc2ccccc2)n1	NCc1nc(Cc2ccccc2)cc[nH+]1	232.8
chloro	Clc1nccc(Cc2ccccc2)n1	Clc1nc(Cc2ccccc2)cc[nH+]1	215.0
formyl	O=Cc1nccc(Cc2ccccc2)n1	O=Cc1nc(Cc2ccccc2)cc[nH+]1	220.3
carbamoyl	NC(=O)c1nccc(Cc2ccccc2)n1	NC(=O)c1nc(Cc2ccccc2)cc[nH+]1	226.7
vinyl	C=Cc1nccc(Cc2ccccc2)n1	C=Cc1nc(Cc2ccccc2)cc[nH+]1	224.4
nitro	O=[N+]([O-])c1nccc(Cc2ccccc2)n1	O=[N+]([O-])c1nc(Cc2ccccc2)cc[nH+]1	208.1
methyl	Cc1nccc(Cc2ccccc2)n1	Cc1nc(Cc2ccccc2)cc[nH+]1	224.2
acetyl	CC(=O)c1nccc(Cc2ccccc2)n1	CC(=O)c1nc(Cc2ccccc2)cc[nH+]1	224.5
fluoro	Fc1nccc(Cc2ccccc2)n1	Fc1nc(Cc2ccccc2)cc[nH+]1	211.1
amino	Nc1nccc(Cc2ccccc2)n1	Nc1nc(Cc2ccccc2)cc[nH+]1	225.2
methylsulfonyl	CS(=O)(=O)c1nccc(Cc2ccccc2)n1	CS(=O)(=O)c1nc(Cc2ccccc2)cc[nH+]1	217.0
dimethylamino	CN(C)c1nccc(Cc2ccccc2)n1	CN(C)c1nc(Cc2ccccc2)cc[nH+]1	231.5
tert-butyl	CC(C)(C)c1nccc(Cc2ccccc2)n1	CC(C)(C)c1nc(Cc2ccccc2)cc[nH+]1	228.3
bromo	Brc1nccc(Cc2ccccc2)n1	Brc1nc(Cc2ccccc2)cc[nH+]1	215.9
hydroxy	Oc1nccc(Cc2ccccc2)n1	Oc1nc(Cc2ccccc2)cc[nH+]1	221.9
cyano	N#Cc1nccc(Cc2ccccc2)n1	N#Cc1nc(Cc2ccccc2)cc[nH+]1	206.9
H	c1ccc(Cc2ccncn2)cc1	c1ccc(Cc2cc[nH+]cn2)cc1	219.3